Computed vibrations (gas phase, harmonic)

**N[C@@H]1CC[C@H](Cl)C1, C5H10ClN**

Frequencies (harmonic, cm-1): 56, 125, 229, 264, 356, 386, 454, 468, 577, 782, 806, 853, 873, 938, 962, 973, 1010, 1070, 1111, 1134, 1163, 1196, 1239, 1270, 1282, 1300, 1324, 1348, 1350, 1363, 1432, 1492, 1494, 1518, 1659, 3031, 3041, 3058, 3076, 3088, 3113, 3114, 3133, 3494, 3583
Zero-point energy: 392 kJ/mol
Entropy at 298.15 K (vibrations below 60 cm^-1 counted as 60): 357.6 J/(mol K)
Rotational constants (GHz): 4.999, 1.218, 1.044

**N[C@@H]1CC[C@H](c2ccccc2)C1, C11H15N**

Frequencies (harmonic, cm-1): 48, 54, 112, 182, 238, 290, 307, 324, 392, 409, 414, 536, 550, 620, 630, 714, 718, 768, 776, 843, 856, 866, 888, 925, 931, 947, 990, 993, 1009, 1017, 1025, 1032, 1044, 1053, 1097, 1112, 1165, 1174, 1180, 1201, 1219, 1234, 1258, 1302, 1312, 1317, 1344, 1352, 1354, 1380, 1391, 1399, 1484, 1488, 1491, 1504, 1532, 1631, 1653, 1655, 3001, 3040, 3041, 3058, 3068, 3090, 3103, 3120, 3164, 3167, 3182, 3190, 3204, 3491, 3577
Zero-point energy: 629 kJ/mol
Entropy at 298.15 K (vibrations below 60 cm^-1 counted as 60): 420.1 J/(mol K)
Rotational constants (GHz): 2.184, 0.565, 0.508

**N[C@@H]1CC[C@@H](c2cccs2)C1, C9H13NS**

Frequencies (harmonic, cm-1): 23, 26, 109, 172, 200, 276, 309, 339, 389, 411, 530, 563, 600, 626, 671, 702, 730, 763, 822, 836, 864, 870, 893, 905, 910, 936, 971, 1009, 1037, 1057, 1071, 1089, 1098, 1139, 1182, 1213, 1230, 1239, 1259, 1307, 1311, 1330, 1342, 1356, 1386, 1398, 1403, 1485, 1488, 1492, 1506, 1580, 1657, 3001, 3042, 3050, 3072, 3077, 3092, 3100, 3126, 3205, 3222, 3255, 3496, 3581
Zero-point energy: 541 kJ/mol
Entropy at 298.15 K (vibrations below 60 cm^-1 counted as 60): 418.1 J/(mol K)
Rotational constants (GHz): 2.558, 0.555, 0.516

**N[C@@H]1CC[C@@H](c2ccncc2)C1, C10H14N2**

Frequencies (harmonic, cm-1): 38, 43, 98, 180, 212, 270, 293, 330, 386, 389, 410, 558, 564, 643, 679, 697, 761, 787, 827, 834, 870, 885, 897, 936, 938, 974, 980, 1003, 1008, 1015, 1037, 1072, 1088, 1091, 1105, 1156, 1184, 1223, 1233, 1242, 1246, 1271, 1307, 1321, 1335, 1343, 1353, 1386, 1390, 1398, 1447, 1485, 1492, 1508, 1531, 1608, 1647, 1658, 3000, 3041, 3049, 3072, 3078, 3092, 3100, 3124, 3164, 3167, 3182, 3188, 3498, 3583
Zero-point energy: 598 kJ/mol
Entropy at 298.15 K (vibrations below 60 cm^-1 counted as 60): 421.5 J/(mol K)
Rotational constants (GHz): 2.618, 0.504, 0.471

**NC[C@@H]1CC[C@@H](Br)C1, C6H12BrN**

Frequencies (harmonic, cm-1): 46, 111, 151, 201, 248, 305, 317, 362, 524, 567, 635, 697, 798, 846, 855, 899, 933, 954, 977, 990, 1031, 1062, 1093, 1125, 1152, 1197, 1217, 1218, 1258, 1286, 1308, 1330, 1333, 1348, 1367, 1390, 1422, 1476, 1489, 1508, 1513, 1661, 2990, 3038, 3046, 3058, 3065, 3068, 3105, 3122, 3124, 3141, 3509, 3592
Zero-point energy: 467 kJ/mol
Entropy at 298.15 K (vibrations below 60 cm^-1 counted as 60): 388.4 J/(mol K)
Rotational constants (GHz): 3.649, 0.680, 0.658